Calculated enthalpies of homolysis of Cc1ccc2c(N(C)C)c[nH]c2c1 (isolated molecules, 298.15 K, from a machine-learned potential, ±2 kJ/mol)

| bond | radicals formed | enthalpy of homolysis (kJ/mol) |
| --- | --- | --- |
| C-N | C[N]c1c[nH]c2cc(C)ccc12 + methyl radical ([CH3]) | 269 |
| N-H | Cc1ccc2c(c1)[N]C=C2N(C)C + hydrogen atom ([H]) | 336 |
| C-H | [CH2]c1ccc2c(N(C)C)c[nH]c2c1 + hydrogen atom ([H]) | 370 |
| C-H | [CH2]N(C)c1c[nH]c2cc(C)ccc12 + hydrogen atom ([H]) | 385 |
| C-N | Cc1ccc2[c]c[nH]c2c1 + C[N]C | 416 |
| C-C | methyl radical ([CH3]) + CN(C)c1c[nH]c2c[c]ccc12 | 431 |
| C-H | Cc1ccc2c(N(C)C)[c][nH]c2c1 + hydrogen atom ([H]) | 459 |
| C-H | Cc1c[c]c2c(N(C)C)c[nH]c2c1 + hydrogen atom ([H]) | 469 |
| C-H | Cc1[c]cc2c(N(C)C)c[nH]c2c1 + hydrogen atom ([H]) | 472 |
| C-H | Cc1[c]c2[nH]cc(N(C)C)c2cc1 + hydrogen atom ([H]) | 474 |